# Calculated heats of reaction (gas phase, 298.15 K, ±0.5 kcal/mol)

reaction: type; reaction enthalpy (kcal/mol); Gibbs energy of reaction (kcal/mol)
- C=CN(C)CC(=C)C + hydrogen bromide, Br ⇌ C=C(C)CN(C)CCBr: addition of hydrogen bromide to the C=C bond; -10.9; -0.7
- C=CN(C)CC(C)=O + hydrogen, [H][H] ⇌ CCN(C)CC(C)=O: hydrogenation of the C=C bond; -24.7; -16.5